Reaction thermochemistry, computed (gas phase, 298.15 K, machine-learned potential, ±0.03 eV):

reaction	heat of reaction (eV)	Gibbs energy of reaction (eV)
CC(=O)OCNC(=O)OCN + ClCl ⇌ NCOC(=O)NCOC(=O)CCl + Cl	-0.911	-0.866
CC(=O)OCNC(=O)OCN + O ⇌ CC(=O)OCNC(=O)O + NCO	0.174	0.092